Electron affinities of radicals, calculated (gas phase, 298.15 K, from a machine-learned potential, ±2 kJ/mol)

| radical | anion | electron affinity (kJ/mol) |
| --- | --- | --- |
| COC(=O)[C]1C=CNC=C1 | COC(=O)[C-]1C=CNC=C1 | 75.3 |
| CC1C=C[N]C=C1 | CC1C=C[N-]C=C1 | 133.3 |
| CCC1C=C[N]C=C1 | CCC1C=C[N-]C=C1 | 136.7 |
| CC(C)C1C=C[N]C=C1 | CC(C)C1C=C[N-]C=C1 | 139.8 |
| COCC1C=C[N]C=C1 | COCC1C=C[N-]C=C1 | 140.4 |
| [CH2]C(=O)NC1C=CNC=C1 | [CH2-]C(=O)NC1C=CNC=C1 | 145.2 |
| COc1ccc(C2C=C[N]C=C2)cc1 | COc1ccc(C2C=C[N-]C=C2)cc1 | 151.5 |
| COC(=O)C1C=C[N]C=C1 | COC(=O)C1C=C[N-]C=C1 | 159.6 |
| CC(=O)CC1C=C[N]C=C1 | CC(=O)CC1C=C[N-]C=C1 | 164.0 |
| CC(=O)[CH]C1C=CNC=C1 | CC(=O)[CH-]C1C=CNC=C1 | 170.8 |
| [CH2]C(=O)CC1C=CNC=C1 | [CH2-]C(=O)CC1C=CNC=C1 | 180.0 |
| CC(=O)NC1C=C[N]C=C1 | CC(=O)NC1C=C[N-]C=C1 | 194.6 |
| COC1C=C[N]C=C1 | COC1C=C[N-]C=C1 | 195.6 |
| CC(=O)[N]C1C=CNC=C1 | CC(=O)[N-]C1C=CNC=C1 | 255.4 |